# Isomers, computed (gas phase, 298.15 K, ±0.01 eV)

## C9H16N2O

| isomer | relative enthalpy (eV) |
| --- | --- |
| CC(=O)N/C=C/[C@@H]1C[C@@H]1N(C)C | 0.017 |
| CC(=O)N/C=C\[C@@H]1C[C@H]1N(C)C | 0.000 |

## C11H20N2O

| isomer | relative enthalpy (eV) |
| --- | --- |
| ON[C@@H]1CC[C@H]2[C@@H]1CN[C@@H]1CCC[C@@H]21 | 0.073 |
| ON[C@@H]1CC[C@@H]2[C@H]1CN[C@@H]1CCC[C@H]21 | 0.039 |
| ON[C@@H]1CC[C@@H]2[C@@H]1CN[C@@H]1CCC[C@@H]21 | 0.039 |
| ON[C@@H]1CC[C@@H]2[C@H]1CN[C@H]1CCC[C@@H]21 | 0.000 |